# Calculated geometry and vibrations (isolated molecules, Å, at the energy minimum)

## C#C[C@@]1(O)C[C@]2(N(C)C[C@H](O)C=O)SCSC[C@@]2(NC=O)O1, C13H18N2O5S2

40
C#C[C@@]1(O)C[C@]2(N(C)C[C@H](O)C=O)SCSC[C@@]2(NC=O)O1 C13H18N2O5S2
C -2.928 0.249 -2.594
C -2.589 -0.079 -1.486
C -2.236 -0.511 -0.122
O -3.394 -0.874 0.573
C -1.258 -1.707 -0.064
C 0.044 -1.080 0.463
N 0.959 -0.595 -0.582
C 1.420 -1.665 -1.461
C 0.592 0.561 -1.398
C 1.838 1.319 -1.854
O 2.547 1.835 -0.762
C 1.433 2.430 -2.790
O 1.759 3.576 -2.592
S 1.012 -2.206 1.534
C 2.247 -0.964 2.022
S 1.623 0.444 2.957
C 0.437 1.124 1.768
C -0.559 0.053 1.348
N -1.197 -0.544 2.507
C -1.976 0.164 3.366
O -2.319 1.319 3.228
O -1.570 0.585 0.505
H -3.230 0.544 -3.568
H -3.973 -0.105 0.594
H -1.128 -2.171 -1.037
H -1.670 -2.438 0.627
H 0.663 -1.954 -2.203
H 2.303 -1.333 -2.001
H 1.698 -2.539 -0.881
H -0.035 1.248 -0.843
H 0.020 0.253 -2.286
H 2.483 0.651 -2.441
H 2.677 2.775 -0.948
H 0.830 2.147 -3.668
H 2.951 -1.478 2.675
H 2.750 -0.624 1.121
H -0.100 1.909 2.299
H 0.976 1.541 0.925
H -0.811 -1.412 2.842
H -2.289 -0.448 4.225

Harmonic vibrations (cm^-1): 24, 48, 54, 64, 82, 91, 107, 119, 138, 168, 184, 196, 200, 214, 227, 237, 251, 263, 288, 298, 302, 315, 333, 335, 368, 376, 405, 416, 426, 443, 453, 481, 516, 536, 540, 562, 593, 628, 657, 663, 670, 672, 703, 738, 752, 775, 802, 810, 825, 849, 869, 900, 913, 940, 948, 994, 1012, 1030, 1032, 1055, 1082, 1087, 1094, 1107, 1146, 1153, 1177, 1185, 1189, 1202, 1225, 1238, 1254, 1271, 1276, 1283, 1305, 1312, 1331, 1351, 1391, 1397, 1406, 1414, 1429, 1444, 1458, 1476, 1482, 1508, 1510, 1518, 1520, 1765, 1773, 2174, 2965, 2967, 2975, 2987, 2993, 3075, 3095, 3096, 3099, 3146, 3155, 3156, 3172, 3177, 3457, 3588, 3711, 3802
Zero-point energy: 8.458 eV
Entropy at 298.15 K (vibrations below 60 cm^-1 counted as 60): 645.3 J/(mol K)
Rotational constants (GHz): 0.304, 0.239, 0.193

## C=C/C=N\C(=O)CC(C)=O, C7H9NO2

19
C=C/C=N\C(=O)CC(C)=O C7H9NO2
C 2.675 -1.489 1.825
C 1.456 -1.056 1.488
C 1.098 0.341 1.703
N -0.019 0.908 1.454
C -1.127 0.181 1.002
O -1.679 -0.671 1.659
C -1.657 0.659 -0.329
C -0.784 0.199 -1.482
C -1.106 0.781 -2.831
O 0.112 -0.597 -1.315
H 3.403 -0.815 2.257
H 2.971 -2.517 1.681
H 0.720 -1.714 1.052
H 1.882 0.974 2.115
H -1.721 1.748 -0.340
H -2.660 0.256 -0.474
H -0.859 1.843 -2.829
H -2.173 0.697 -3.036
H -0.532 0.274 -3.599

Harmonic vibrations (cm^-1): 38, 50, 60, 117, 134, 150, 161, 258, 327, 348, 416, 466, 526, 550, 630, 706, 753, 812, 861, 891, 948, 960, 980, 995, 1016, 1042, 1168, 1196, 1204, 1264, 1321, 1346, 1390, 1400, 1444, 1466, 1474, 1486, 1653, 1699, 1757, 1777, 3045, 3061, 3108, 3113, 3119, 3148, 3166, 3218, 3248
Zero-point energy: 4.058 eV
Entropy at 298.15 K (vibrations below 60 cm^-1 counted as 60): 437.0 J/(mol K)
Rotational constants (GHz): 2.075, 0.899, 0.732